**Conformers, calculated (gas phase, atoms numbered as in the SMILES, hydrogens last, machine-learned potential, ±0.1 kcal/mol)**

C[S@](=O)[C@H]1C(=O)NC(=O)[C@H]1c1ccc(N)cc1

| conformer | shape | ΔE (kcal/mol) |
| --- | --- | --- |
| 1 | C1-S2-C4-C5 66°; C8-C10-C11-C12 33°; C13-C14-N15-H26 -25° | 0.00 |
| 2 | C1-S2-C4-C5 -58°; C8-C10-C11-C12 -155°; C13-C14-N15-H26 25° | 4.55 |
| 3 | C1-S2-C4-C5 156°; C8-C10-C11-C12 -148°; C13-C14-N15-H26 157° | 4.57 |
| 4 | C1-S2-C4-C5 -173°; C8-C10-C11-C12 -106°; C13-C14-N15-H26 -26° | 5.10 |
| 5 | C1-S2-C4-C5 -66°; C8-C10-C11-C12 -167°; C13-C14-N15-H26 -157° | 6.29 |

C[S@](=O)[C@H]1C(=O)NC(=O)[C@@H]1c1ccc(N)cc1

| conformer | shape | ΔE (kcal/mol) |
| --- | --- | --- |
| 1 | C1-S2-C4-C5 64°; C8-C10-C11-C12 -77°; C13-C14-N15-H26 26° | 0.00 |
| 2 | C1-S2-C4-C5 -50°; C8-C10-C11-C12 -13°; C13-C14-N15-H26 156° | 0.16 |
| 3 | C1-S2-C4-C5 170°; C8-C10-C11-C12 -75°; C13-C14-N15-H26 -26° | 4.33 |
| 4 | C1-S2-C4-C5 169°; C8-C10-C11-C12 98°; C13-C14-N15-H26 157° | 4.34 |

C[S@](=O)[C@@H]1C(=O)NC(=O)[C@H]1c1ccco1

| conformer | shape | ΔE (kcal/mol) |
| --- | --- | --- |
| 1 | C1-S2-C4-C5 -173°; C8-C10-C11-C12 -12° | 0.00 |
| 2 | C1-S2-C4-C5 -80°; C8-C10-C11-C12 -120° | 0.06 |
| 3 | C1-S2-C4-C5 -82°; C8-C10-C11-C12 -18° | 0.96 |
| 4 | C1-S2-C4-C5 41°; C8-C10-C11-C12 -113° | 4.11 |

CS[C@H]1C(=O)NC(=O)[C@@H]1B(O)O

| conformer | shape | ΔE (kcal/mol) |
| --- | --- | --- |
| 1 | C1-S2-C3-C4 71°; C7-C9-B10-O11 35°; C9-B10-O11-H19 -5°; C9-B10-O12-H20 -178°; hydrogen bond O11-H···O8 2.06 Å | 0.00 |
| 2 | C1-S2-C3-C4 -52°; C7-C9-B10-O11 36°; C9-B10-O11-H19 -6°; C9-B10-O12-H20 -179°; hydrogen bond O11-H···O8 2.06 Å | 1.33 |
| 3 | C1-S2-C3-C4 72°; C7-C9-B10-O11 20°; C9-B10-O11-H19 -1°; C9-B10-O12-H20 -4°; hydrogen bond O11-H···O8 2.05 Å | 2.32 |